Distorted molecules, computed positions (Å) and forces (meV/Å, ±9). Atoms in the order of the SMILES, hydrogens last

C=C[C@H](CCl)C[C@H](C=C)N(C)C:

Energy above the relaxed shape: 2227 meV

atom x y z Fx Fy Fz
C1 -1.891 2.500 0.011 1141 -134 -2600
C2 -0.903 2.048 -0.841 -125 1005 7325
C3 0.492 1.680 -0.259 -587 1505 -2066
C4 1.490 2.666 -0.923 549 1147 1651
Cl5 1.643 2.539 -2.656 -29 -260 -869
C6 0.836 0.207 -0.566 2749 4199 3669
C7 0.036 -0.666 0.187 -2485 -4311 4285
C8 0.183 -0.426 1.775 -3941 1073 -3080
C9 -0.848 0.062 2.505 3554 -1709 -1847
N10 0.477 -2.109 -0.001 -773 389 -1032
C11 -0.368 -3.070 0.768 -1726 1892 -3003
C12 0.412 -2.429 -1.476 761 832 -160
H13 -2.856 2.774 -0.399 -29 -227 39
H14 -1.727 2.765 1.015 363 114 1109
H15 -1.241 1.783 -1.730 -618 -1124 -4298
H16 0.602 1.949 0.809 -596 -444 -473
H17 2.505 2.495 -0.496 -645 159 -329
H18 1.207 3.762 -0.722 271 -1763 -101
H19 1.886 0.122 -0.254 -12 -387 -123
H20 0.801 0.081 -1.536 -320 -704 -4867
H21 -1.065 -0.632 -0.066 846 307 164
H22 1.110 -0.652 2.139 2309 -354 1098
H23 -0.700 0.210 3.493 350 527 3086
H24 -1.792 0.155 2.154 -2628 525 -1369
H25 -0.317 -2.938 1.801 208 285 1476
H26 -1.468 -3.060 0.420 1136 449 619
H27 -0.066 -4.007 0.454 931 -2060 -139
H28 1.290 -1.857 -2.039 -2177 -1207 1086
H29 -0.617 -2.270 -1.949 1158 438 559
H30 0.569 -3.492 -1.625 367 -160 193

COC[C@@H]1CC[C@@H](C(N)=O)CC1:

Energy above the relaxed shape: 519 meV

atom x y z Fx Fy Fz
C1 3.003 -2.059 -2.608 786 -1146 -902
O2 2.503 -1.291 -1.562 -1016 167 65
C3 1.197 -0.799 -1.880 481 743 -1184
C4 0.673 0.064 -0.763 886 -1689 1820
C5 0.526 -0.802 0.536 -165 -797 -1147
C6 -0.026 -0.034 1.686 109 2249 113
C7 -1.355 0.698 1.324 511 -1811 -792
C8 -1.793 1.509 2.473 -2026 -191 532
N9 -2.919 1.077 3.161 2790 1535 -832
O10 -1.256 2.535 2.765 1085 1511 593
C11 -1.181 1.505 0.039 -156 965 971
C12 -0.644 0.671 -1.087 1086 2495 -1416
H13 3.155 -1.460 -3.525 -142 -90 278
H14 4.002 -2.459 -2.315 -819 319 -73
H15 2.351 -2.940 -2.897 449 889 494
H16 1.259 -0.142 -2.807 19 -780 725
H17 0.510 -1.633 -2.118 226 162 187
H18 1.447 0.794 -0.513 -182 338 -273
H19 -0.152 -1.646 0.296 129 235 15
H20 1.477 -1.268 0.790 73 144 -25
H21 0.687 0.794 1.939 -417 -680 27
H22 -0.178 -0.622 2.575 42 -366 307
H23 -2.081 -0.091 1.118 -233 -96 47
H24 -3.255 1.618 3.903 -454 616 929
H25 -3.355 0.296 2.850 -1642 -2438 -680
H26 -0.479 2.326 0.305 -402 -356 -415
H27 -2.140 1.961 -0.254 304 -66 167
H28 -1.324 -0.066 -1.403 -1013 -1070 -301
H29 -0.491 1.371 -1.970 -312 -792 770

CCCOC(=S)Cc1ccncc1:

Energy above the relaxed shape: 286 meV

atom x y z Fx Fy Fz
C1 0.781 1.426 2.304 1005 -1484 -680
C2 2.072 0.546 2.185 -1109 -5 -247
C3 1.751 -0.825 1.597 -169 1832 -413
O4 1.327 -0.580 0.218 162 -595 1121
C5 0.885 -1.628 -0.457 -163 -152 -196
S6 0.805 -3.191 0.016 96 255 213
C7 0.421 -1.166 -1.794 -432 1203 -556
C8 -0.849 -0.297 -1.692 1741 -1086 165
C9 -2.079 -0.915 -1.552 -756 -1018 8
C10 -3.201 -0.129 -1.385 697 2222 65
N11 -3.151 1.260 -1.323 518 -1788 -152
C12 -1.928 1.792 -1.443 -323 337 -88
C13 -0.739 1.071 -1.638 -1520 237 274
H14 0.368 1.572 1.310 -90 215 39
H15 1.022 2.347 2.768 92 975 307
H16 0.043 0.910 2.907 -128 -84 114
H17 2.476 0.379 3.173 234 -13 307
H18 2.842 1.024 1.575 -135 58 88
H19 0.982 -1.314 2.153 -778 -305 130
H20 2.590 -1.461 1.592 1078 -775 -208
H21 1.210 -0.551 -2.248 -90 -147 124
H22 0.243 -2.007 -2.426 -141 -564 -342
H23 -2.188 -2.026 -1.557 254 1099 -42
H24 -4.167 -0.554 -1.280 -690 -277 68
H25 -1.899 2.884 -1.396 36 -301 15
H26 0.186 1.592 -1.694 611 157 -113